Calculated bonds broken and formed (gas phase, 298.15 K, bond dissociation enthalpies in kJ/mol, machine-learned potential, ±2 kJ/mol):

O=C(O)CCC(O)CO + ClCl → Cl + O=C(O)C(Cl)CC(O)CO; broken H-C in O=C(O)CCC(O)CO 395, Cl-Cl in ClCl 242; formed H-Cl in Cl 431, C-Cl in O=C(O)C(Cl)CC(O)CO 306; ΔH 637 - 737 = -100 kJ/mol

O=CCC(O)C(F)(F)F + N → NC(O)CC=O + FC(F)F; broken C-C in O=CCC(O)C(F)(F)F 394, N-H in N 449; formed C-N in NC(O)CC=O 371, C-H in FC(F)F 446; ΔH 843 - 817 = 26 kJ/mol

O=CCC(O)C1CO1 + [H][H] → CC(O)C1CO1 + C=O; broken C-C in O=CCC(O)C1CO1 355, H-H in [H][H] 435; formed C-H in CC(O)C1CO1 431, C-H in C=O 368; ΔH 790 - 799 = -9 kJ/mol